Computed enthalpies of isomers (isolated molecules, 298.15 K)

**C11H12F4O2 (±0.7 kcal/mol)**

isomer,relative enthalpy (kcal/mol)
COC(Cc1ccc(F)cc1)(OC)C(F)(F)F,16.5
CO[C@@](O)(CCF)c1ccc(C(F)(F)F)cc1,0.0
CO[C@@](O)(CF)Cc1ccc(C(F)(F)F)cc1,1.5

**C11H12O2S (±0.2 kcal/mol)**

isomer,relative enthalpy (kcal/mol)
Cc1ccc(CC(=O)/C=C(/O)S)cc1,6.5
Cc1ccc(CC(=O)/C=C(\O)S)cc1,0.0

**C4H5F2N3O2 (±0.5 kcal/mol)**

isomer,relative enthalpy (kcal/mol)
N#C[C@@](N)(C[N+](=O)[O-])C(F)F,18.7
FC(F)CCOc1nnno1,0.0
FC(F)COCc1nnno1,9.3

**C4H5F3N2O2 (±0.2 kcal/mol)**

isomer,relative enthalpy (kcal/mol)
NC(=O)[C@@H]1C[N@@]1OC(F)(F)F,0.0
NC(=O)[C@@H]1C[N@]1OC(F)(F)F,3.0

**C9H13N3O4 (±0.3 kcal/mol)**

isomer,relative enthalpy (kcal/mol)
CCC(=O)OC[C@@](C)(/C=N/O)c1cnon1,0.0
CCC(=O)OC[C@@](C)(/C=N\O)c1cnon1,2.6

**C6H10Si (±0.17 kcal/mol)**

isomer,relative enthalpy (kcal/mol)
C#CC/C=C\C[SiH3],1.4
C#CC/C=C/C[SiH3],0.0

**C11H14N6 (±0.7 kcal/mol)**

isomer,relative enthalpy (kcal/mol)
CN(C)c1cnncc1CNc1ncccn1,22.4
CNc1ccc(/C=N/c2nc[nH]n2)cc1CN,0.0

**C7H7F3N2O3 (±0.2 kcal/mol)**

isomer,relative enthalpy (kcal/mol)
OC[C@@H]1O[C@H](C(F)(F)F)Cc2onnc21,0.0
OC[C@@H]1O[C@@H](C(F)(F)F)Cc2onnc21,0.9